## Bonds broken and formed, computed (isolated molecules, 298.15 K, bond dissociation enthalpies in kcal/mol, from a machine-learned potential, ±0.4 kcal/mol)

CC(CCl)CCl + [H][H] -> ClCCCCl + C; broken C-C in CC(CCl)CCl 88.8, H-H in [H][H] 104.1; formed C-H in ClCCCCl 99.2, C-H in C 104.7; ΔH 192.9 - 203.9 = -11.0 kcal/mol